Molecules in contact (computed, isolated molecules, best geometry found, against the relaxed molecules far apart, machine-learned potential, ±0.1 kcal/mol)

{"pair": "COCC(Cl)Cl with ClC(Cl)Cl", "binding_energy_kcal_per_mol": 4.3, "closest_contact": "Cl···H 2.76 Å"}